Computed reaction thermochemistry (gas phase, 298.15 K, ±0.03 eV):

reaction: ΔH (eV)
- CC(=O)NC1CN(OC(C)=O)CCO1 + ClCl -> CC(=O)ON1CCOC(NC(=O)CCl)C1 + Cl: -1.214
- CCC(O)CN(C)C -> CCC(=O)CN(C)C + [H][H]: 0.727
- CS(=O)(=O)C1CC(Br)CCC1=O + CN -> CN=C1CCC(Br)CC1S(C)(=O)=O + O: -0.125
- CC1CC(=O)N(c2ccccc2)C1 + ClCl -> CC1CN(c2ccccc2)C(=O)C1Cl + Cl: -1.184